# Computed conformers (gas phase, atoms numbered as in the SMILES, hydrogens last, ±0.1 kcal/mol)

## O=C(CO)[C@@]1(O)OCc2cncnc2[C@H]1O

| conformer | shape | energy above the lowest (kcal/mol) |
| --- | --- | --- |
| 1 | O1-C2-C3-O4 4°; C2-C3-O4-H19 -3°; O1-C2-C5-O6 24°; C2-C5-O6-H20 -13°; C14-C15-O16-H26 -53°; hydrogen bond O4-H···O1 2.07 Å; hydrogen bond O6-H···O1 2.03 Å | 0.00 |
| 2 | O1-C2-C3-O4 -163°; C2-C3-O4-H19 56°; O1-C2-C5-O6 -145°; C2-C5-O6-H20 -45°; C14-C15-O16-H26 -26°; hydrogen bond O4-H···O16 1.90 Å; hydrogen bond O6-H···O4 1.84 Å; hydrogen bond O16-H···N13 2.05 Å | 2.26 |

## O=C(CO)[C@@H]1CNCN1

| conformer | shape | energy above the lowest (kcal/mol) |
| --- | --- | --- |
| 1 | O1-C2-C3-O4 -7°; C2-C3-O4-H12 7°; O1-C2-C5-C6 91°; hydrogen bond O4-H···O1 2.05 Å; hydrogen bond N9-H···O1 2.20 Å | 0.00 |
| 2 | O1-C2-C3-O4 4°; C2-C3-O4-H12 -4°; O1-C2-C5-C6 -71°; hydrogen bond O4-H···O1 2.02 Å | 1.21 |
| 3 | O1-C2-C3-O4 -3°; C2-C3-O4-H12 4°; O1-C2-C5-C6 106°; hydrogen bond O4-H···O1 2.04 Å | 1.60 |
| 4 | O1-C2-C3-O4 -3°; C2-C3-O4-H12 4°; O1-C2-C5-C6 102°; hydrogen bond O4-H···O1 2.04 Å; hydrogen bond N9-H···O1 2.24 Å | 1.62 |
| 5 | O1-C2-C3-O4 -8°; C2-C3-O4-H12 8°; O1-C2-C5-C6 101°; hydrogen bond O4-H···O1 2.05 Å; hydrogen bond N9-H···O1 2.17 Å | 2.70 |

## O=C(CO)[C@@H]1OC[C@@H](Cl)[C@@H](B(O)O)S1

| conformer | shape | energy above the lowest (kcal/mol) |
| --- | --- | --- |
| 1 | O1-C2-C3-O4 2°; C2-C3-O4-H17 -2°; O1-C2-C5-O6 166°; C8-C10-B11-O12 49°; C10-B11-O12-H23 178°; C2 on C5 equatorial; Cl9 on C8 equatorial; B11 on C10 axial; hydrogen bond O4-H···O1 2.04 Å | 0.00 |
| 2 | O1-C2-C3-O4 -137°; C2-C3-O4-H17 -63°; O1-C2-C5-O6 -157°; C8-C10-B11-O12 45°; C10-B11-O12-H23 178°; C2 on C5 equatorial; Cl9 on C8 equatorial; B11 on C10 axial; hydrogen bond O4-H···O6 2.06 Å | 5.02 |
| 3 | O1-C2-C3-O4 -164°; C2-C3-O4-H17 -70°; O1-C2-C5-O6 7°; C8-C10-B11-O12 46°; C10-B11-O12-H23 178°; C2 on C5 equatorial; Cl9 on C8 equatorial; B11 on C10 axial | 5.53 |
| 4 | O1-C2-C3-O4 151°; C2-C3-O4-H17 163°; O1-C2-C5-O6 110°; C8-C10-B11-O12 109°; C10-B11-O12-H23 -6°; C2 on C5 axial; Cl9 on C8 axial; B11 on C10 equatorial | 6.41 |

## O=C(CO)N[C@@H]1CC[C@@H](CO)N1

| conformer | shape | energy above the lowest (kcal/mol) |
| --- | --- | --- |
| 1 | O1-C2-C3-O4 -2°; C2-C3-O4-H15 2°; O1-C2-N5-C6 -2°; C2-N5-C6-C7 174°; C8-C9-C10-O11 59°; hydrogen bond O4-H···O1 1.99 Å; hydrogen bond O11-H···N12 2.26 Å | 0.00 |
| 2 | O1-C2-C3-O4 -174°; C2-C3-O4-H15 91°; O1-C2-N5-C6 -3°; C2-N5-C6-C7 172°; C8-C9-C10-O11 60°; hydrogen bond O11-H···N12 2.25 Å; hydrogen bond N12-H···O1 2.28 Å | 0.67 |
| 3 | O1-C2-C3-O4 -174°; C2-C3-O4-H15 90°; O1-C2-N5-C6 -4°; C2-N5-C6-C7 -80°; C8-C9-C10-O11 60°; hydrogen bond O11-H···N12 2.26 Å | 3.01 |
| 4 | O1-C2-C3-O4 -180°; C2-C3-O4-H15 -177°; O1-C2-N5-C6 1°; C2-N5-C6-C7 61°; C8-C9-C10-O11 63°; hydrogen bond O11-H···N12 2.20 Å | 3.10 |
| 5 | O1-C2-C3-O4 3°; C2-C3-O4-H15 -3°; O1-C2-N5-C6 -2°; C2-N5-C6-C7 65°; C8-C9-C10-O11 175°; hydrogen bond O4-H···O1 1.99 Å; hydrogen bond O11-H···N12 2.27 Å; hydrogen bond N12-H···O1 2.24 Å | 3.19 |

## O=C(CO)N[C@@H]1CC[C@H](CO)N1

| conformer | shape | energy above the lowest (kcal/mol) |
| --- | --- | --- |
| 1 | O1-C2-C3-O4 -1°; C2-C3-O4-H15 1°; O1-C2-N5-C6 6°; C2-N5-C6-C7 -174°; C8-C9-C10-O11 -61°; hydrogen bond O4-H···O1 1.99 Å; hydrogen bond O11-H···N12 2.24 Å | 0.00 |
| 2 | O1-C2-C3-O4 -1°; C2-C3-O4-H15 1°; O1-C2-N5-C6 3°; C2-N5-C6-C7 -80°; C8-C9-C10-O11 -63°; hydrogen bond O4-H···O1 1.98 Å; hydrogen bond O11-H···N12 2.28 Å | 0.27 |
| 3 | O1-C2-C3-O4 0°; C2-C3-O4-H15 -1°; O1-C2-N5-C6 5°; C2-N5-C6-C7 -79°; C8-C9-C10-O11 179°; hydrogen bond O4-H···O1 1.97 Å | 1.36 |
| 4 | O1-C2-C3-O4 -171°; C2-C3-O4-H15 90°; O1-C2-N5-C6 -5°; C2-N5-C6-C7 63°; C8-C9-C10-O11 -50°; hydrogen bond N5-H···O4 2.16 Å; hydrogen bond O11-H···O1 1.89 Å | 1.79 |

## O=C(CO)Nc1nnco1

| conformer | shape | energy above the lowest (kcal/mol) |
| --- | --- | --- |
| 1 | O1-C2-C3-O4 1°; C2-C3-O4-H13 -1°; O1-C2-N5-C6 180°; C2-N5-C6-N7 0°; hydrogen bond O4-H···O1 2.02 Å | 0.00 |
| 2 | O1-C2-C3-O4 -123°; C2-C3-O4-H13 -85°; O1-C2-N5-C6 -170°; C2-N5-C6-N7 -10°; hydrogen bond O4-H···N7 1.95 Å | 0.44 |
| 3 | O1-C2-C3-O4 0°; C2-C3-O4-H13 0°; O1-C2-N5-C6 -180°; C2-N5-C6-N7 179°; hydrogen bond O4-H···O1 2.00 Å | 1.46 |
| 4 | O1-C2-C3-O4 179°; C2-C3-O4-H13 179°; O1-C2-N5-C6 0°; C2-N5-C6-N7 -180° | 1.49 |
| 5 | O1-C2-C3-O4 174°; C2-C3-O4-H13 -96°; O1-C2-N5-C6 2°; C2-N5-C6-N7 172° | 1.69 |